Computed forces (eV/Å, ±0.009) and positions (Å), a distorted molecule. Atoms in the order of the SMILES, hydrogens last

# C=CCO/C=C\NC(C)=O

Energy above the relaxed shape: 0.356 eV

21
forces, positions
C -3.824 1.972 4.656 -2.498 1.346 0.328
C 0.334 -0.305 -3.253 -2.735 1.395 -0.927
C -0.034 -0.020 -0.443 -1.724 0.894 -1.911
O -0.014 -0.001 0.001 -0.563 0.354 -1.307
C -0.007 0.020 -0.014 -0.718 -0.910 -0.805
C -0.015 -0.036 0.002 0.207 -1.416 0.011
N 0.014 -0.025 0.020 1.321 -0.674 0.400
C -0.017 -0.016 0.008 2.274 -1.173 1.244
C -0.001 -0.009 -0.014 3.419 -0.241 1.547
O 0.009 0.012 -0.004 2.202 -2.292 1.715
H 1.608 -0.724 0.368 -1.677 0.990 0.848
H 1.867 -0.918 -1.478 -3.345 1.765 1.047
H 0.014 0.005 0.207 -3.646 1.789 -1.365
H 0.027 -0.011 -0.021 -2.178 0.144 -2.569
H 0.025 -0.007 -0.023 -1.378 1.711 -2.544
H 0.006 -0.004 0.000 -1.592 -1.465 -1.112
H 0.004 0.021 -0.006 0.148 -2.416 0.404
H 0.001 0.031 -0.015 1.420 0.252 0.026
H 0.003 0.001 0.010 3.485 -0.116 2.625
H 0.003 0.009 -0.002 3.314 0.733 1.075
H -0.002 0.002 0.003 4.342 -0.707 1.209

Bond to hydrogen, length, relaxed length, force on H away from its neighbour:
C1–H11 1.035 1.081 1.709
C1–H12 1.187 1.079 -2.551
C2–H13 1.085 1.085 -0.094
C3–H14 1.096 1.096 0.009
C3–H15 1.090 1.090 0.016
C5–H16 1.080 1.080 -0.003
C6–H17 1.076 1.076 -0.022
N7–H18 1.004 1.004 0.034
C9–H19 1.087 1.087 0.010
C9–H20 1.087 1.087 0.009
C9–H21 1.088 1.088 -0.003